**Conformers of CN(C)C(O)(O)CCl, computed (isolated molecules, atoms numbered as in the SMILES, hydrogens last, ±0.004 eV)**

{"conformer": "1", "shape": "C1-N2-C4-O5 -62°; N2-C4-O5-H15 -57°; N2-C4-O6-H16 -174°; N2-C4-C7-Cl8 171°", "relative_energy_ev": 0.000}
{"conformer": "2", "shape": "C1-N2-C4-O5 70°; N2-C4-O5-H15 92°; N2-C4-O6-H16 49°; N2-C4-C7-Cl8 -56°", "relative_energy_ev": 0.025}
{"conformer": "3", "shape": "C1-N2-C4-O5 57°; N2-C4-O5-H15 77°; N2-C4-O6-H16 168°; N2-C4-C7-Cl8 -165°", "relative_energy_ev": 0.061}
{"conformer": "4", "shape": "C1-N2-C4-O5 167°; N2-C4-O5-H15 -87°; N2-C4-O6-H16 -166°; N2-C4-C7-Cl8 168°", "relative_energy_ev": 0.064}
{"conformer": "5", "shape": "C1-N2-C4-O5 -70°; N2-C4-O5-H15 -42°; N2-C4-O6-H16 167°; N2-C4-C7-Cl8 64°", "relative_energy_ev": 0.091}